# Reaction enthalpies from bond strengths, computed (gas phase, 298.15 K, bond dissociation enthalpies in kJ/mol, machine-learned potential, ±2 kJ/mol)

COCC(O)CC1CC1 + [H][H] -> OCCC1CC1 + COC
Broken: C-C in COCC(O)CC1CC1 354.0, H-H in [H][H] 435.4
Formed: C-H in OCCC1CC1 395.8, C-H in COC 402.0
ΔH = 789.4 - 797.8 = -8.4 kJ/mol